Tautomers (computed, gas phase, 298.15 K, ±0.4 kcal/mol):

tautomer A: tautomer B, ΔH (A to B) (kcal/mol), ΔG (A to B) (kcal/mol)
C#CCSC(=C)O: C#CCSC(C)=O, -19.5, -20.3
C=CCC=C(O)SC: C=CCCC(=O)SC, -19.7, -19.4
C=CCCSC(=C)O: C=CCCSC(C)=O, -21.1, -21.7
C=CCSC(=C)O: C=CCSC(C)=O, -20.5, -21.2
CC#CC=C(O)SCN: CC#CCC(=O)SCN, -11.4, -11.4
C=C(O)SCNC(C)=O: CC(=O)NCSC(C)=O, -18.0, -19.5
C=C(O)SCN=C(C)O: CC(=O)NCSC(C)=O, -32.3, -33.7
CC(=O)SCN=C(C)O: CC(=O)NCSC(C)=O, -11.9, -13.2
C=C(O)NCSC(=C)O: CC(=O)NCSC(C)=O, -45.1, -46.8
C=C(O)SCB(O)O: CC(=O)SCB(O)O, -23.2, -23.4
C=C(O)SCBr: CC(=O)SCBr, -19.5, -20.1
C=C(O)SCC(C)(C)C: CC(=O)SCC(C)(C)C, -21.8, -22.6
C=C(O)SCC(F)(F)F: CC(=O)SCC(F)(F)F, -20.6, -21.3
C=C(O)SCC(F)F: CC(=O)SCC(F)F, -20.8, -21.8
C=C(O)SCC1CCC1: CC(=O)SCC1CCC1, -21.3, -22.1